## Calculated enthalpies of isomers (gas phase, 298.15 K)

### C6H9BO2S (±0.5 kcal/mol)

| isomer | enthalpy above the lowest of these (kcal/mol) |
| --- | --- |
| OB(O)/C=C/C=C/C=C\S | 12.3 |
| OB(O)[C@@H]1C=C[C@H](S)C=C1 | 0.0 |

### C12H14O2 (±0.2 kcal/mol)

| isomer | enthalpy above the lowest of these (kcal/mol) |
| --- | --- |
| O=C[C@H](/C=C\c1ccccc1)CCO | 1.5 |
| O=C[C@H](/C=C/c1ccccc1)CCO | 0.0 |

### C12H10F3NO (±0.7 kcal/mol)

| isomer | enthalpy above the lowest of these (kcal/mol) |
| --- | --- |
| CCc1cc(-c2ccc(C(F)(F)F)cc2)on1 | 27.4 |
| CCc1cc(-c2ccc(C(F)(F)F)cc2)no1 | 27.3 |
| COc1ccc(-c2ccc(C(F)(F)F)[nH]2)cc1 | 13.2 |
| CNc1ccc2cccc(OC(F)(F)F)c2c1 | 0.0 |